Computed enthalpies of homolysis (isolated molecules, 298.15 K, ±0.02 eV)

**C=CCCC(=O)NCOC(C)=O**

bond: radicals formed; enthalpy of homolysis (eV)
- C-H: [CH]=CCCC(=O)NCOC(C)=O + hydrogen atom, [H]; 4.813
- N-H: C=CCCC(=O)[N]COC(C)=O + hydrogen atom, [H]; 4.812
- C-H: C=[C]CCC(=O)NCOC(C)=O + hydrogen atom, [H]; 4.695
- C-O: C=CCCC(=O)NC[O] + acetyl radical, C[C]=O; 4.378
- C-C: vinyl radical, [CH]=C + [CH2]CC(=O)NCOC(C)=O; 4.370
- C-N: C=CCCC([NH])=O + [CH2]OC(C)=O; 4.317
- C-N: C=CCC[C]=O + CC(=O)OC[NH]; 4.290
- C-H: [CH2]C(=O)OCNC(=O)CCC=C + hydrogen atom, [H]; 4.271
- C-H: C=CCCC(=O)N[CH]OC(C)=O + hydrogen atom, [H]; 4.266
- C-C: C=CCCC(=O)NCO[C]=O + methyl radical, [CH3]; 4.121
- C-H: C=CC[CH]C(=O)NCOC(C)=O + hydrogen atom, [H]; 4.094
- C-C: [CH2]CC=C + CC(=O)OCN[C]=O; 3.864
- C-H: C=C[CH]CC(=O)NCOC(C)=O + hydrogen atom, [H]; 3.783
- C-O: [CH2]NC(=O)CCC=C + CC([O])=O; 3.740
- C-C: allyl radical, [CH2]C=C + [CH2]C(=O)NCOC(C)=O; 3.111

**C=CCCC(=O)NCOc1ccccc1**

- C-H: C=CCCC(=O)NCOc1[c]cccc1 + hydrogen atom, [H]; 4.965
- C-H: C=CCCC(=O)NCOc1cc[c]cc1 + hydrogen atom, [H]; 4.926
- C-H: C=CCCC(=O)NCOc1c[c]ccc1 + hydrogen atom, [H]; 4.881
- C-H: [CH]=CCCC(=O)NCOc1ccccc1 + hydrogen atom, [H]; 4.796
- N-H: C=CCCC(=O)[N]COc1ccccc1 + hydrogen atom, [H]; 4.789
- C-H: C=[C]CCC(=O)NCOc1ccccc1 + hydrogen atom, [H]; 4.662
- C-O: C=CCCC(=O)NC[O] + phenyl radical, [c]1ccccc1; 4.463
- C-C: vinyl radical, [CH]=C + [CH2]CC(=O)NCOc1ccccc1; 4.414
- C-N: C=CCCC([NH])=O + [CH2]Oc1ccccc1; 4.259
- C-N: C=CCC[C]=O + [NH]COc1ccccc1; 4.254
- C-H: C=CCCC(=O)N[CH]Oc1ccccc1 + hydrogen atom, [H]; 4.188
- C-H: C=CC[CH]C(=O)NCOc1ccccc1 + hydrogen atom, [H]; 4.137
- C-C: [CH2]CC=C + O=[C]NCOc1ccccc1; 3.916
- C-H: C=C[CH]CC(=O)NCOc1ccccc1 + hydrogen atom, [H]; 3.786
- C-C: allyl radical, [CH2]C=C + [CH2]C(=O)NCOc1ccccc1; 3.164
- C-O: [CH2]NC(=O)CCC=C + phenoxy radical, [O]c1ccccc1; 2.798

**C=CCCNC(=O)CS(C)=O**

- N-H: C=CCC[N]C(=O)CS(C)=O + hydrogen atom, [H]; 4.870
- C-H: [CH]=CCCNC(=O)CS(C)=O + hydrogen atom, [H]; 4.801
- C-H: C=[C]CCNC(=O)CS(C)=O + hydrogen atom, [H]; 4.677
- C-N: C=CCC[NH] + CS(=O)C[C]=O; 4.456
- C-H: [CH2]S(=O)CC(=O)NCCC=C + hydrogen atom, [H]; 4.437
- C-C: vinyl radical, [CH]=C + [CH2]CNC(=O)CS(C)=O; 4.428
- C-N: [CH2]CC=C + CS(=O)CC([NH])=O; 4.325
- C-H: C=CCCNC(=O)[CH]S(C)=O + hydrogen atom, [H]; 4.228
- C-H: C=CC[CH]NC(=O)CS(C)=O + hydrogen atom, [H]; 4.073
- C-C: C=CCCN[C]=O + [CH2]S(C)=O; 3.940
- C-H: C=C[CH]CNC(=O)CS(C)=O + hydrogen atom, [H]; 3.827
- C-C: allyl radical, [CH2]C=C + [CH2]NC(=O)CS(C)=O; 2.990
- C-S: C=CCCNC(=O)C[S]=O + methyl radical, [CH3]; 2.482
- C-S: [CH2]C(=O)NCCC=C + C[S]=O; 2.341